Computed positions (Å) and forces (eV/Å, ±0.009), distorted molecules. Atoms in the order of the SMILES, hydrogens last

## CS(=O)(=O)C[C@](N)(C#N)B(O)O

Energy above the relaxed shape: 0.488 eV

C1: at (-0.406, -0.124, 2.639); force (0.012, 0.014, 0.000)
S2: at (-1.309, 0.265, 1.178); force (-0.094, 0.029, -0.024)
O3: at (-2.388, 1.134, 1.541); force (0.043, -0.027, -0.001)
O4: at (-1.581, -0.968, 0.482); force (0.070, -0.045, 0.041)
C5: at (-0.195, 1.201, 0.141); force (-0.097, -0.071, -0.061)
C6: at (0.711, 0.289, -0.697); force (0.833, 0.200, 0.679)
N7: at (1.637, -0.439, 0.170); force (0.318, 0.141, 0.245)
C8: at (1.435, 1.155, -1.651); force (-0.034, -0.022, -0.111)
N9: at (2.041, 1.826, -2.374); force (-0.009, -0.023, 0.058)
B10: at (-0.085, -0.780, -1.504); force (-4.927, 3.935, -2.722)
O11: at (0.267, -2.000, -1.659); force (1.469, -3.211, 0.085)
O12: at (-1.180, -0.146, -2.294); force (2.246, -0.913, 1.636)
H13: at (-0.145, 0.800, 3.146); force (0.001, -0.006, 0.000)
H14: at (0.470, -0.697, 2.354); force (-0.002, 0.008, 0.014)
H15: at (-1.092, -0.708, 3.249); force (0.000, -0.007, 0.006)
H16: at (-0.858, 1.786, -0.494); force (-0.012, -0.021, -0.026)
H17: at (0.376, 1.879, 0.776); force (0.034, -0.030, -0.023)
H18: at (2.471, 0.106, 0.349); force (0.018, -0.039, 0.048)
H19: at (1.918, -1.304, -0.273); force (0.066, 0.018, 0.034)
H20: at (-0.258, -2.593, -2.197); force (-0.035, 0.217, 0.040)
H21: at (-1.729, -0.736, -2.810); force (0.101, -0.143, 0.086)

## C=C(C#N)/C=C/CC#N

Energy above the relaxed shape: 7.644 eV

C1: at (0.326, -2.702, 0.569); force (2.502, 8.741, -1.692)
C2: at (-0.388, -1.610, 0.328); force (-5.653, 0.741, 1.368)
C3: at (-1.975, -1.580, 0.530); force (14.376, 0.363, -1.234)
N4: at (-3.036, -1.778, 0.549); force (-11.623, -1.631, 0.443)
C5: at (0.048, -0.284, 0.119); force (4.654, -0.258, -1.177)
C6: at (-0.642, 0.833, -0.086); force (27.083, -0.422, -0.741)
C7: at (0.299, 2.302, -0.453); force (-15.407, -0.244, 3.692)
C8: at (1.509, 2.091, -0.583); force (20.419, -0.272, -2.657)
N9: at (2.761, 2.192, -0.790); force (-8.346, -1.202, 1.490)
H10: at (1.323, -2.454, 0.662); force (2.200, -0.592, -0.052)
H11: at (-0.122, -3.482, 0.713); force (-4.107, -8.790, 1.771)
H12: at (1.243, -0.433, -0.038); force (-2.553, 1.519, 0.403)
H13: at (-1.433, 0.894, -0.066); force (-24.781, 2.350, 0.622)
H14: at (-0.089, 3.010, 0.409); force (1.111, -1.116, -1.810)
H15: at (-0.252, 2.481, -1.363); force (0.128, 0.814, -0.426)